## Geometry, computed (isolated molecules, Å, at the energy minimum)

29
C12H14O3
H -2.0295 3.7807 1.2678
C -2.4620 0.7509 -0.3218
H 1.6586 -1.7355 -1.9028
C -0.0443 2.7392 -0.4850
H -3.0961 3.3024 -0.0727
C -1.8213 1.6833 0.6950
H 1.2596 -2.3288 2.3181
H 0.0965 2.1719 1.5198
O -1.1289 3.5480 -0.5718
H -2.1635 1.0178 -1.3371
C 0.5693 -0.4384 1.5543
H -2.1667 -0.2818 -0.1480
C -0.2846 1.7035 0.6048
H 0.2712 -0.0723 2.5291
H 2.8977 -4.9185 -0.8567
H -3.5476 0.8167 -0.2608
C 1.5146 -2.1858 0.2008
H 3.2745 -3.2960 -1.4758
O 0.9183 2.8922 -1.1776
O 2.0509 -3.4345 0.1936
C 1.1192 -1.7022 1.4493
C 0.3910 0.3747 0.4300
C 0.7911 -0.1185 -0.8045
C 1.3514 -1.3903 -0.9280
C -2.1234 3.1456 0.3858
C 2.4942 -3.9313 -1.0541
H 1.6690 -4.0110 -1.7638
H 0.6913 0.4939 -1.6886
H -2.1505 1.4240 1.7007

Structure: COc1ccc([C@H]2C(=O)OC[C@H]2C)cc1